Deprotonation enthalpies of CC(C)(C)c1cc(S)cc(C2CC2)n1 (computed, isolated molecules, 298.15 K, ±2 kJ/mol)

| ion formed | atom | deprotonation enthalpy (kJ/mol) |
| --- | --- | --- |
| CC(C)(C)c1cc([S-])cc(C2CC2)n1 | S | 1392 |